## Geometry, calculated (isolated molecules, Å, at the energy minimum)

28
C11H10N2O5
C 1.864 1.165 -2.294
N 2.984 0.314 -0.303
H -2.434 0.558 -1.858
O 2.671 -1.090 -2.086
O 0.535 2.399 -0.706
C -1.530 -1.271 1.568
C -1.006 -0.267 2.367
H 1.036 -1.824 -0.541
H 1.660 0.849 -3.312
H -1.596 0.142 3.172
C 2.497 -0.015 -1.566
O -3.495 -1.238 2.772
C -1.697 1.208 -1.401
H -1.961 2.252 -1.541
C -0.820 -1.841 0.523
H -1.266 -2.632 -0.059
N -2.894 -1.750 1.840
H -1.605 1.001 -0.337
O -0.461 0.915 -2.067
H 0.712 0.962 2.705
C 2.365 0.191 0.799
C 1.013 -0.356 1.036
H 2.556 2.003 -2.270
C 0.279 0.179 2.099
O -3.340 -2.625 1.114
C 0.461 -1.378 0.257
C 0.594 1.591 -1.597
H 2.879 0.558 1.684

Structure: COC(=O)CC(=O)/N=C\c1ccc([N+](=O)[O-])cc1

13
C3H6BrFO2
H 0.920 -0.152 -1.643
H -1.687 -0.365 0.738
H 0.800 -0.701 1.112
C 0.438 -0.167 0.235
Br -0.349 1.880 2.063
O 1.260 -0.577 -0.848
C -0.985 -0.621 -0.049
H -0.269 -2.213 -0.780
H 0.129 1.887 -0.373
F -1.388 0.075 -1.195
H 1.613 1.595 0.574
O -1.054 -1.966 -0.278
C 0.571 1.327 0.446

Structure: O[C@@H](CBr)[C@H](O)F

13
CH6O4SSi
H -0.868 0.914 0.962
O 0.640 -2.790 0.937
H -1.040 0.510 -0.749
S -0.336 -1.799 0.694
C -0.318 0.689 0.049
Si 0.892 2.062 -0.403
H 1.612 1.695 -1.634
H 0.093 3.281 -0.628
O -1.333 -1.446 1.629
H -0.529 -2.693 -1.189
O -1.116 -2.168 -0.631
O 0.462 -0.521 0.260
H 1.840 2.266 0.703

Structure: O=S(=O)(O)OC[SiH3]

24
C9H9BClNO3
H -1.813 -1.162 -2.102
C -1.529 0.868 0.634
H -2.364 0.690 -0.030
C 0.824 1.148 0.997
O 2.429 -1.177 -0.798
H -2.775 1.028 2.383
B 1.149 -1.614 -0.774
H 1.835 1.185 0.614
C 0.083 -0.836 -1.690
C 0.450 -0.970 -3.110
C -1.770 1.057 1.988
C -0.698 1.289 2.839
N 0.705 -1.060 -4.236
H -0.184 -2.824 -0.122
H 3.006 -1.698 -0.236
Cl -0.989 1.526 4.529
C -0.233 0.906 0.121
C 0.030 0.667 -1.340
H 0.983 1.109 -1.628
C 0.601 1.340 2.355
O -1.172 -1.478 -1.460
H 1.420 1.531 3.032
O 0.757 -2.655 -0.013
H -0.746 1.131 -1.954

Structure: N#C[C@](O)(Cc1ccc(Cl)cc1)B(O)O

13
C2H6N2O2Si
N -0.271 -0.981 1.819
Si 0.650 1.697 -0.470
O -1.188 -1.023 -1.522
H -0.619 1.865 -1.197
H -1.166 -1.429 2.021
O -2.267 -1.757 0.211
H 1.169 -0.635 -1.064
H 0.586 2.417 0.814
C -0.158 -0.789 0.586
H 1.772 2.205 -1.278
H 1.838 -0.207 0.527
C 0.965 -0.134 -0.119
N -1.310 -1.230 -0.328

Structure: N=C(C[SiH3])[N+](=O)[O-]